Reaction enthalpies from bond strengths (computed, isolated molecules, 298.15 K, bond dissociation enthalpies in kJ/mol, from a machine-learned potential, ±2 kJ/mol)

OCCc1nnco1 + hydrogen peroxide, OO → OCc1nnco1 + OCO; broken C-C in OCCc1nnco1 333, O-O in hydrogen peroxide, OO 210; formed C-O in OCc1nnco1 344, C-O in OCO 413; ΔH 543 - 757 = -214 kJ/mol

Cc1ccnc(O)c1 + hydrogen fluoride, F → Cc1ccnc(F)c1 + water, O; broken C-O in Cc1ccnc(O)c1 482, F-H in hydrogen fluoride, F 570; formed C-F in Cc1ccnc(F)c1 529, O-H in water, O 496; ΔH 1052 - 1025 = 27 kJ/mol

CC#CCC(C)=O + ammonia, N → CC#CCC(N)=O + methane, C; broken C-C in CC#CCC(C)=O 358, N-H in ammonia, N 449; formed C-N in CC#CCC(N)=O 423, C-H in methane, C 438; ΔH 807 - 861 = -54 kJ/mol

NCCOC(=O)CS + chloromethane, CCl → methane, C + NCCOC(=O)C(S)Cl; broken H-C in NCCOC(=O)CS 352, C-Cl in chloromethane, CCl 350; formed H-C in methane, C 438, C-Cl in NCCOC(=O)C(S)Cl 268; ΔH 702 - 706 = -4 kJ/mol